Enthalpies of isomers, calculated (gas phase, 298.15 K)

**C12H25BN2O5S (±1.3 kJ/mol)**

isomer,relative enthalpy (kJ/mol)
CO[C@@H]1C[C@@](O[C@](C)(N)NC(C)=O)(B(O)O)CC[C@@]1(C)S,25
CO[C@@H]1C[C@](O[C@@](C)(N)NC(C)=O)(B(O)O)CC[C@]1(C)S,0
CO[C@@H]1C[C@@](O[C@@](C)(N)NC(C)=O)(B(O)O)CC[C@]1(C)S,14
CO[C@@H]1C[C@@](O[C@](C)(N)NC(C)=O)(B(O)O)CC[C@]1(C)S,3

**C8H12F2O2S (±1 kJ/mol)**

isomer,relative enthalpy (kJ/mol)
CS(=O)(=O)[C@@H]1CCC=C[C@@H]1C(F)F,7
CS(=O)(=O)[C@@H]1CCC=C[C@H]1C(F)F,0

**C8H11NO (±1.9 kJ/mol)**

isomer,relative enthalpy (kJ/mol)
CN(C)c1ccccc1O,33
CC(C)n1ccc(=O)cc1,22
N#C[C@@H]1C[C@@H](C2CC2)CO1,154
CC(=O)NC1C=CCC=C1,35
O[C@@H]1CCc2[nH]ccc2C1,0

**C16H26BrNO3 (±1.3 kJ/mol)**

isomer,relative enthalpy (kJ/mol)
C=CCC[C@@H]1CC[C@@]2(O)[C@H]1[C@@H](CO)[C@@H](CNC(C)=O)[C@@H]2Br,15
C=CCC[C@@H]1CC[C@@]2(O)[C@H]1[C@H](CO)[C@@H](CNC(C)=O)[C@@H]2Br,16
C=CCC[C@@H]1CC[C@@]2(O)[C@@H]1[C@@H](CO)[C@H](CNC(C)=O)[C@@H]2Br,0
C=CCC[C@@H]1CC[C@@]2(O)[C@H]1[C@H](CO)[C@H](CNC(C)=O)[C@H]2Br,20

**C9H6O4 (±2 kJ/mol)**

isomer,relative enthalpy (kJ/mol)
O=C(O)c1cc2ccc(O)cc2o1,19
O=C(O)c1ccc2cc(O)oc2c1,0

**C11H11NO2 (±1 kJ/mol)**

isomer,relative enthalpy (kJ/mol)
N#Cc1ccc([C@@H]2O[C@@H]2CCO)cc1,2
N#Cc1ccc([C@@H]2O[C@H]2CCO)cc1,0

**C15H29N3 (±1.2 kJ/mol)**

isomer,relative enthalpy (kJ/mol)
CN([C@@H]1CCCCN1)[C@@H]1CCC[C@H]2CCCN[C@@H]21,0
CN([C@@H]1CCCCN1)[C@@H]1CCC[C@H]2CCCN[C@H]21,9
CN([C@@H]1CCCCN1)[C@H]1CCC[C@@H]2CCCN[C@@H]21,8

**C16H20F3N3O2 (±1.4 kJ/mol)**

isomer,relative enthalpy (kJ/mol)
CO[C@@H]1NC[C@@H]2C[C@@H](C#Cc3c[nH]cc3OC(F)(F)F)CC[C@H]2N1,22
CO[C@@H]1NC[C@@H]2C[C@H](C#Cc3c[nH]cc3OC(F)(F)F)CC[C@@H]2N1,9
CO[C@@H]1NC[C@H]2C[C@@H](C#Cc3c[nH]cc3OC(F)(F)F)CC[C@@H]2N1,0
CO[C@@H]1NC[C@@H]2C[C@@H](C#Cc3c[nH]cc3OC(F)(F)F)CC[C@@H]2N1,16